**Computed isomers (gas phase, 298.15 K)**

C6H10O4S (±0.5 kcal/mol)

isomer,enthalpy above the lowest of these (kcal/mol)
CS(=O)(=O)[C@@H]1C[C@@H](C=O)CO1,25.3
C[C@@H]1C[C@@H](S(C)(=O)=O)OC1=O,1.8
C[C@@H]1C[C@@H](S(C)(=O)=O)C(=O)O1,0.0

C6H12O2Si (±0.4 kcal/mol)

isomer,enthalpy above the lowest of these (kcal/mol)
C=C[C@@H](OC)O/C=C/[SiH3],81.6
O=CC[C@@H]([SiH3])C[C@H]1CO1,75.2
O=CC[C@@H](C[SiH3])[C@@H]1CO1,74.0
O=C(CC1CC1)OC[SiH3],57.7
CC(=O)C[C@@H](C=O)C[SiH3],43.7
CCCC(=O)C(=O)C[SiH3],41.5
C=CC[C@@H](C[SiH3])C(=O)O,38.5
C=CCC[C@@H]([SiH3])C(=O)O,37.9
CC/C(O)=C/C(=O)C[SiH3],34.6
CC(=O)CCC(=O)C[SiH3],33.9
C=CCO[SiH2]CC(C)=O,26.0
C[Si](C)(C)O/C=C/C=O,0.0

C14H18 (±0.2 kcal/mol)

isomer,enthalpy above the lowest of these (kcal/mol)
C=C[C@@H]1CCCC[C@@H]1c1ccccc1,2.3
C=C[C@@H]1CCCC[C@H]1c1ccccc1,0.0

C9H12N8O2 (±0.3 kcal/mol)

isomer,enthalpy above the lowest of these (kcal/mol)
CCO[C@@H](c1cnnnc1/C=N\O)n1nnc(C)n1,3.1
CCO[C@@H](c1cnnnc1/C=N/O)n1nnc(C)n1,0.0

C16H16O (±0.3 kcal/mol)

isomer,enthalpy above the lowest of these (kcal/mol)
c1ccc(O[C@@H]2CC[C@@H]2c2ccccc2)cc1,2.1
c1ccc(O[C@@H]2CC[C@H]2c2ccccc2)cc1,0.0

C5H10N2O3 (±0.5 kcal/mol)

isomer,enthalpy above the lowest of these (kcal/mol)
O=CCNC(=O)NCCO,20.0
CC(=O)CNC(=O)NCO,9.0
CC(=O)NCNCC(=O)O,5.1
NCCNC(=O)CC(=O)O,1.1
COC(=O)NCNC(C)=O,0.0

C8H12O4 (±0.2 kcal/mol)

isomer,enthalpy above the lowest of these (kcal/mol)
CC(=O)O[C@@H]1CCC[C@@H]1C(=O)O,1.8
CC(=O)O[C@@H]1CCC[C@H]1C(=O)O,0.0

C10H17N3O3 (±0.3 kcal/mol)

isomer,enthalpy above the lowest of these (kcal/mol)
NC[C@@H](CO)Cc1nnccc1[C@H](O)CO,0.3
NC[C@@H](CO)Cc1nnccc1[C@@H](O)CO,0.0